**Conformers, calculated (isolated molecules, atoms numbered as in the SMILES, hydrogens last, ±0.004 eV)**

O=COCB(O)O:

conformer	shape	energy above the lowest (eV)
1	O1-C2-O3-C4 5°; C2-O3-C4-B5 -72°; O3-C4-B5-O6 -128°; C4-B5-O6-H11 -176°; C4-B5-O7-H12 3°; hydrogen bond O7-H···O1 1.91 Å	0.000
2	O1-C2-O3-C4 0°; C2-O3-C4-B5 180°; O3-C4-B5-O6 -179°; C4-B5-O6-H11 -180°; C4-B5-O7-H12 0°	0.012
3	O1-C2-O3-C4 0°; C2-O3-C4-B5 177°; O3-C4-B5-O6 180°; C4-B5-O6-H11 0°; C4-B5-O7-H12 0°	0.118

O=COCBr:

conformer	shape	energy above the lowest (eV)
1	O1-C2-O3-C4 0°; C2-O3-C4-Br5 179°	0.000
2	O1-C2-O3-C4 178°; C2-O3-C4-Br5 -79°	0.093
3	O1-C2-O3-C4 -179°; C2-O3-C4-Br5 180°	0.271

O=COCC(F)(F)F:

conformer	shape	energy above the lowest (eV)
1	O1-C2-O3-C4 0°; C2-O3-C4-C5 179°; O3-C4-C5-F6 -60°	0.000
2	O1-C2-O3-C4 -2°; C2-O3-C4-C5 -105°; O3-C4-C5-F6 -180°	0.009
3	O1-C2-O3-C4 177°; C2-O3-C4-C5 -94°; O3-C4-C5-F6 180°	0.207
4	O1-C2-O3-C4 -180°; C2-O3-C4-C5 179°; O3-C4-C5-F6 60°	0.280

O=COCC(F)F:

conformer	shape	energy above the lowest (eV)
1	O1-C2-O3-C4 -2°; C2-O3-C4-C5 80°; O3-C4-C5-F6 179°	0.000
2	O1-C2-O3-C4 1°; C2-O3-C4-C5 178°; O3-C4-C5-F6 -68°	0.013
3	O1-C2-O3-C4 0°; C2-O3-C4-C5 -180°; O3-C4-C5-F6 59°	0.054
4	O1-C2-O3-C4 3°; C2-O3-C4-C5 104°; O3-C4-C5-F6 -57°	0.061
5	O1-C2-O3-C4 177°; C2-O3-C4-C5 -95°; O3-C4-C5-F6 68°	0.191

O=COCC1CC1:

conformer	shape	energy above the lowest (eV)
1	O1-C2-O3-C4 -1°; C2-O3-C4-C5 -95°; O3-C4-C5-C6 85°	0.000
2	O1-C2-O3-C4 0°; C2-O3-C4-C5 -79°; O3-C4-C5-C6 -146°	0.003
3	O1-C2-O3-C4 1°; C2-O3-C4-C5 179°; O3-C4-C5-C6 83°	0.010
4	O1-C2-O3-C4 0°; C2-O3-C4-C5 179°; O3-C4-C5-C6 -37°	0.050
5	O1-C2-O3-C4 -174°; C2-O3-C4-C5 92°; O3-C4-C5-C6 -156°	0.200

O=COCCl:

conformer	shape	energy above the lowest (eV)
1	O1-C2-O3-C4 0°; C2-O3-C4-Cl5 -179°	0.000
2	O1-C2-O3-C4 178°; C2-O3-C4-Cl5 -79°	0.104
3	O1-C2-O3-C4 -180°; C2-O3-C4-Cl5 179°	0.278